Computed positions (Å), a relaxed molecule. Atoms in the order of the SMILES, hydrogens last

C=C[C@H](S)C[C@@H](C=C)S(C)(=O)=O

Double bonds: C1=C2, C7=C8, S9=O11, S9=O12

Angles: C1–C2–C3 123°, C2–C3–S4 110°, C2–C3–C5 110°, S4–C3–C5 108°, C3–C5–C6 112°, C5–C6–C7 113°, C5–C6–S9 107°, C7–C6–S9 110°, C6–C7–C8 123°, C6–S9–C10 104°, C6–S9–O11 108°, C6–S9–O12 108°, C10–S9–O11 108°, C10–S9–O12 108°, O11–S9–O12 120°

C3 [C@H]: H16, S4, C5 anticlockwise seen from C2
C6 [C@@H]: H20, C7, S9 clockwise seen from C5

atom x y z
C1 0.98 -2.76 -2.78
C2 -0.06 -2.11 -2.26
C3 -0.05 -1.53 -0.88
S4 -1.33 -2.33 0.15
C5 -0.35 -0.03 -0.93
C6 -0.29 0.62 0.46
C7 1.06 0.51 1.09
C8 1.27 -0.12 2.25
S9 -0.74 2.35 0.24
C10 -0.79 2.98 1.89
O11 -2.07 2.39 -0.29
O12 0.33 3.00 -0.45
H13 0.95 -3.17 -3.78
H14 1.90 -2.89 -2.22
H15 -0.97 -1.99 -2.82
H16 0.91 -1.69 -0.41
H17 -0.89 -3.58 -0.03
H18 0.39 0.45 -1.57
H19 -1.34 0.14 -1.36
H20 -1.06 0.20 1.11
H21 1.88 0.96 0.54
H22 0.46 -0.58 2.80
H23 2.27 -0.19 2.67
H24 -1.08 4.03 1.79
H25 0.19 2.89 2.35
H26 -1.55 2.44 2.46